# Bond dissociation enthalpies, computed (gas phase, 298.15 K, some bonds left out, machine-learned potential, ±0.02 eV)

## CC(OO)C(=O)O

bond: radicals formed; bond dissociation enthalpy (eV)
O-H: CC(OO)C([O])=O + [H]; 4.840
C-O: CC([C]=O)OO + [OH]; 4.744
C-H: [CH2]C(OO)C(=O)O + [H]; 4.486
O-H: CC(O[O])C(=O)O + [H]; 3.908
C-O: C[CH]C(=O)O + [O]O; 2.781
O-O: CC([O])C(=O)O + [OH]; 2.041

## C=CCSC=COC

C-H: [CH]=CCSC=COC + [H]; 4.836
C-H: C=CCSC=[C]OC + [H]; 4.749
C-H: C=[C]CSC=COC + [H]; 4.739
C-H: C=CCS[C]=COC + [H]; 4.460
C-O: [CH]=CSCC=C + C[O]; 4.362
C-H: [CH2]OC=CSCC=C + [H]; 4.284
C-C: [CH]=C + [CH2]SC=COC; 4.097
C-S: C=CC[S] + [CH]=COC; 3.796
C-H: C=C[CH]SC=COC + [H]; 3.569
C-O: C=CCSC=C[O] + [CH3]; 2.353
C-S: [CH2]C=C + COC=C[S]; 2.126

## C#CC=CCC(C)C

C-C: [C]#C + [CH]=CCC(C)C; 6.034
C-H: [C]#CC=CCC(C)C + [H]; 5.619
C-H: C#CC=[C]CC(C)C + [H]; 4.750
C-C: [CH]=CC#C + [CH2]C(C)C; 4.521
C-H: C#CC=CCC([CH2])C + [H]; 4.433
C-H: C#C[C]=CCC(C)C + [H]; 4.432
C-H: C#CC=CC[C](C)C + [H]; 4.213
C-C: C#CC=CC[CH]C + [CH3]; 3.875
C-H: C#CC=C[CH]C(C)C + [H]; 3.540
C-C: C#CC=C[CH2] + C[CH]C; 3.035